Enthalpies of isomers, calculated (gas phase, 298.15 K, machine-learned potential, ±0.3 kcal/mol)

C11H14F2N4O5S

isomer,relative enthalpy (kcal/mol)
C[C@@H](/C(=C/C(F)F)n1cnnc1C(=O)O)[C@@H](C(N)=O)S(C)(=O)=O,0.0
C[C@@H](/C(=C\C(F)F)n1cnnc1C(=O)O)[C@H](C(N)=O)S(C)(=O)=O,1.0
C[C@@H](/C(=C/C(F)F)n1cnnc1C(=O)O)[C@H](C(N)=O)S(C)(=O)=O,1.5
C[C@@H](/C(=C\C(F)F)n1cnnc1C(=O)O)[C@@H](C(N)=O)S(C)(=O)=O,2.3

C13H13FO2

isomer,relative enthalpy (kcal/mol)
C=CC[C@@H]1COC(=O)[C@H]1c1ccc(F)cc1,0.0
C=CC[C@@H]1COC(=O)[C@@H]1c1ccc(F)cc1,0.8